Computed bond dissociation enthalpies (isolated molecules, 298.15 K, ±0.03 eV)

C#Cc1ccc(-c2ccccc2)cc1:

bond: radicals formed; bond dissociation enthalpy (eV)
C-C: [C]#C + [c]1ccc(-c2ccccc2)cc1; 6.080
C-C: C#Cc1cc[c]cc1 + [c]1ccccc1 (phenyl radical); 5.134
C-H: [C]#Cc1ccc(-c2ccccc2)cc1 + [H] (hydrogen atom); 5.638
C-H: C#Cc1[c]cc(-c2ccccc2)cc1 + [H] (hydrogen atom); 4.938
C-H: C#Cc1c[c]c(-c2ccccc2)cc1 + [H] (hydrogen atom); 4.888
C-H: C#Cc1ccc(-c2[c]cccc2)cc1 + [H] (hydrogen atom); 4.879
C-H: C#Cc1ccc(-c2c[c]ccc2)cc1 + [H] (hydrogen atom); 4.885
C-H: C#Cc1ccc(-c2cc[c]cc2)cc1 + [H] (hydrogen atom); 4.901

CC(CO)CCl:

C-C: [CH3] (methyl radical) + OC[CH]CCl; 3.868
C-C: C[CH]CCl + [CH2]O; 3.673
C-O: [CH2]C(C)CCl + [OH] (hydroxyl radical); 4.119
C-C: C[CH]CO + [CH2]Cl; 3.836
C-Cl: [CH2]C(C)CO + [Cl] (chlorine atom); 3.716
C-H: [CH2]C(CO)CCl + [H] (hydrogen atom); 4.431
C-H: C[C](CO)CCl + [H] (hydrogen atom); 4.158
C-H: CC([CH]O)CCl + [H] (hydrogen atom); 4.128
O-H: CC(C[O])CCl + [H] (hydrogen atom); 4.556
C-H: CC([CH]Cl)CO + [H] (hydrogen atom); 4.278

O=C(c1c[nH]cn1)N(COc1ccccc1)c1nnc[nH]1:

C-C: O=[C]N(COc1ccccc1)c1nnc[nH]1 + [c]1c[nH]cn1; 4.766
C-N: O=[C]c1c[nH]cn1 + c1ccc(OC[N]c2nnc[nH]2)cc1; 3.672
C-N: O=C([N]c1nnc[nH]1)c1c[nH]cn1 + [CH2]Oc1ccccc1; 3.422
C-O: [CH2]N(C(=O)c1c[nH]cn1)c1nnc[nH]1 + [O]c1ccccc1 (phenoxy radical); 2.816
C-O: [O]CN(C(=O)c1c[nH]cn1)c1nnc[nH]1 + [c]1ccccc1 (phenyl radical); 4.347
C-N: O=C([N]COc1ccccc1)c1c[nH]cn1 + [c]1nnc[nH]1; 5.104
C-H: O=C(c1[c][nH]cn1)N(COc1ccccc1)c1nnc[nH]1 + [H] (hydrogen atom); 5.290
N-H: O=C(C1=C[N]C=N1)N(COc1ccccc1)c1nnc[nH]1 + [H] (hydrogen atom); 4.261
C-H: O=C(c1c[nH][c]n1)N(COc1ccccc1)c1nnc[nH]1 + [H] (hydrogen atom); 5.098
C-H: O=C(c1c[nH]cn1)N([CH]Oc1ccccc1)c1nnc[nH]1 + [H] (hydrogen atom); 4.214
C-H: O=C(c1c[nH]cn1)N(COc1[c]cccc1)c1nnc[nH]1 + [H] (hydrogen atom); 4.923
C-H: O=C(c1c[nH]cn1)N(COc1c[c]ccc1)c1nnc[nH]1 + [H] (hydrogen atom); 4.877
C-H: O=C(c1c[nH]cn1)N(COc1cc[c]cc1)c1nnc[nH]1 + [H] (hydrogen atom); 4.923
C-H: O=C(c1c[nH]cn1)N(COc1ccccc1)c1nn[c][nH]1 + [H] (hydrogen atom); 5.146
N-H: O=C(c1c[nH]cn1)N(COc1ccccc1)C1=NN=C[N]1 + [H] (hydrogen atom); 4.309

C#CNC(=O)c1nc(Br)no1:

C-N: [C]#C + [NH]C(=O)c1nc(Br)no1; 5.568
C-N: C#C[NH] + O=[C]c1nc(Br)no1; 3.580
C-C: C#CN[C]=O + Brc1n[c]on1; 4.611
C-Br: C#CNC(=O)c1n[c]no1 + [Br] (bromine atom); 3.655
C-H: [C]#CNC(=O)c1nc(Br)no1 + [H] (hydrogen atom); 5.536
N-H: C#C[N]C(=O)c1nc(Br)no1 + [H] (hydrogen atom); 4.239

COc1ccc(-c2ccc(P(C)C)cc2)cc1:

C-O: [CH3] (methyl radical) + CP(C)c1ccc(-c2ccc([O])cc2)cc1; 2.731
C-O: C[O] (methoxy radical) + CP(C)c1ccc(-c2cc[c]cc2)cc1; 4.427
C-C: COc1cc[c]cc1 + CP(C)c1cc[c]cc1; 5.170
C-P: COc1ccc(-c2cc[c]cc2)cc1 + C[P]C; 3.712
C-P: COc1ccc(-c2ccc([P]C)cc2)cc1 + [CH3] (methyl radical); 3.021
C-H: [CH2]Oc1ccc(-c2ccc(P(C)C)cc2)cc1 + [H] (hydrogen atom); 4.235
C-H: COc1[c]cc(-c2ccc(P(C)C)cc2)cc1 + [H] (hydrogen atom); 4.879
C-H: COc1c[c]c(-c2ccc(P(C)C)cc2)cc1 + [H] (hydrogen atom); 4.869
C-H: COc1ccc(-c2[c]cc(P(C)C)cc2)cc1 + [H] (hydrogen atom); 4.851
C-H: COc1ccc(-c2c[c]c(P(C)C)cc2)cc1 + [H] (hydrogen atom); 4.823
C-H: [CH2]P(C)c1ccc(-c2ccc(OC)cc2)cc1 + [H] (hydrogen atom); 4.202

O=C(Nc1nnns1)NC1CCCC1:

C-N: O=[C]NC1CCCC1 + [NH]c1nnns1; 3.883
C-N: [NH]C(=O)NC1CCCC1 + [c]1nnns1; 4.953
C-N: O=[C]Nc1nnns1 + [NH]C1CCCC1; 4.371
C-N: [NH]C(=O)Nc1nnns1 + [CH]1CCCC1; 3.981
N-H: O=C([N]c1nnns1)NC1CCCC1 + [H] (hydrogen atom); 4.230
N-H: O=C([N]C1CCCC1)Nc1nnns1 + [H] (hydrogen atom); 4.462
C-H: O=C(N[C]1CCCC1)Nc1nnns1 + [H] (hydrogen atom); 3.984
C-H: O=C(Nc1nnns1)NC1[CH]CCC1 + [H] (hydrogen atom); 4.190
C-H: O=C(Nc1nnns1)NC1C[CH]CC1 + [H] (hydrogen atom); 4.182